Calculated enthalpies of isomers (isolated molecules, 298.15 K):

**C12H16O2 (±3 kJ/mol)**

isomer	relative enthalpy (kJ/mol)
CC(C)(C)c1ccc(CC(=O)O)cc1	0.0
CC(=O)Oc1cccc(C(C)(C)C)c1	35.2
CC(=O)c1cccc(OCC(C)C)c1	90.4
CC(C)(C)COc1cccc(C=O)c1	103.6
CC(=O)COc1cccc(C(C)C)c1	107.5
CC(C)(C)c1cccc(OCC=O)c1	138.9

**C12H14N2O3 (±1.1 kJ/mol)**

isomer	relative enthalpy (kJ/mol)
C=C(CN)CO/C=C\c1ccc([N+](=O)[O-])cc1	0.0
C=C(CN)CO/C=C/c1ccc([N+](=O)[O-])cc1	1.2